# Calculated effects of one substituent (gas phase, 298.15 K, from a machine-learned potential, ±2 kJ/mol)

## Bond dissociation enthalpy

substituent: molecule; product; bond dissociation enthalpy (kJ/mol)
- vinyl: C=CC(C)(C)CN(C)C; C=C[C](C)CN(C)C + [CH3]; 295.8
- phenyl: CN(C)CC(C)(C)c1ccccc1; C[C](CN(C)C)c1ccccc1 + [CH3]; 311.0
- formyl: CN(C)CC(C)(C)C=O; C[C](C=O)CN(C)C + [CH3]; 317.2
- carbamoyl: CN(C)CC(C)(C)C(N)=O; C[C](CN(C)C)C(N)=O + [CH3]; 329.9
- acetoxy: CC(=O)OC(C)(C)CN(C)C; C[C](CN(C)C)OC(C)=O + [CH3]; 366.7

substituent: molecule; product; bond dissociation enthalpy (kJ/mol)
- hydroxymethyl: O=[N+]([O-])CC(O)CCO; [O]C(CCO)C[N+](=O)[O-] + [H]; 458.2
- nitro: O=[N+]([O-])CC(O)C[N+](=O)[O-]; [O]C(C[N+](=O)[O-])C[N+](=O)[O-] + [H]; 459.6
- ethynyl: C#CCC(O)C[N+](=O)[O-]; C#CCC([O])C[N+](=O)[O-] + [H]; 460.9
- methylsulfonyl: CS(=O)(=O)CC(O)C[N+](=O)[O-]; CS(=O)(=O)CC([O])C[N+](=O)[O-] + [H]; 461.3
- hydroxy: O=[N+]([O-])CC(O)CO; [O]C(CO)C[N+](=O)[O-] + [H]; 461.4

## Hydrolysis of the C(=O)-N bond with O

substituent: molecule; product; reaction enthalpy (kJ/mol)
- tert-butyl: CC(C)CNC(=O)CC(C)(C)C; CC(C)(C)CC(=O)O + CC(C)CN; 31.3
- hydroxy: CC(C)CNC(=O)CO; CC(C)CN + O=C(O)CO; 34.2
- dimethylamino: CC(C)CNC(=O)CN(C)C; CC(C)CN + CN(C)CC(=O)O; 40.3
- methylsulfonyloxy: CC(C)CNC(=O)COS(C)(=O)=O; CC(C)CN + CS(=O)(=O)OCC(=O)O; 40.6
- methylsulfonyl: CC(C)CNC(=O)CS(C)(=O)=O; CC(C)CN + CS(=O)(=O)CC(=O)O; 50.6